Computed bond lengths and angles of NC[C@@H]1COCN[C@H](CCO)[C@H](Cl)C1 (gas phase, atoms numbered as in the SMILES, hydrogens last)

bond: length (Å)
- N1-C2: 1.460
- C2-C3: 1.532
- C3-C4: 1.538
- C4-O5: 1.417
- O5-C6: 1.426
- C6-N7: 1.427
- N7-C8: 1.455
- C8-C9: 1.529
- C9-C10: 1.517
- C10-O11: 1.426
- C8-C12: 1.531
- C12-Cl13: 1.813
- C12-C14: 1.517
- C14-C3: 1.528
- N1-H15: 1.012
- N1-H16: 1.010
- C2-H17: 1.092
- C2-H18: 1.096
- C3-H19: 1.097
- C4-H20: 1.092
- C4-H21: 1.092
- C6-H22: 1.094
- C6-H23: 1.087
- N7-H24: 1.010
- C8-H25: 1.091
- C9-H26: 1.093
- C9-H27: 1.091
- C10-H28: 1.092
- C10-H29: 1.088
- O11-H30: 0.959
- C12-H31: 1.089
- C14-H32: 1.090
- C14-H33: 1.088

angle: value (degrees)
- N1-C2-C3: 111.5
- C2-C3-C4: 109.2
- C2-C3-C14: 108.8
- C4-C3-C14: 114.0
- C3-C4-O5: 113.4
- C4-O5-C6: 114.6
- O5-C6-N7: 118.6
- C6-N7-C8: 118.4
- N7-C8-C9: 109.7
- N7-C8-C12: 113.7
- C9-C8-C12: 113.3
- C8-C9-C10: 114.2
- C9-C10-O11: 112.5
- C8-C12-Cl13: 109.2